Conformers (computed, isolated molecules, atoms numbered as in the SMILES, hydrogens last, ±0.4 kJ/mol)

**CS[C@H]1[C@@H](C)C[C@H]1N(C)C**

{"conformer": "1", "shape": "C1-S2-C3-C4 86°; C6-C7-N8-C9 177°", "energy_above_the_lowest_kj_per_mol": 0.0}
{"conformer": "2", "shape": "C1-S2-C3-C4 -60°; C6-C7-N8-C9 176°", "energy_above_the_lowest_kj_per_mol": 6.5}
{"conformer": "3", "shape": "C1-S2-C3-C4 72°; C6-C7-N8-C9 -61°", "energy_above_the_lowest_kj_per_mol": 15.5}

**CS[C@H]1[C@@H](C)C[C@@H]1N(C)C**

{"conformer": "1", "shape": "C1-S2-C3-C4 75°; C6-C7-N8-C9 67°", "energy_above_the_lowest_kj_per_mol": 0.0}
{"conformer": "2", "shape": "C1-S2-C3-C4 -80°; C6-C7-N8-C9 -173°", "energy_above_the_lowest_kj_per_mol": 5.5}
{"conformer": "3", "shape": "C1-S2-C3-C4 -175°; C6-C7-N8-C9 -171°", "energy_above_the_lowest_kj_per_mol": 6.8}
{"conformer": "4", "shape": "C1-S2-C3-C4 177°; C6-C7-N8-C9 77°", "energy_above_the_lowest_kj_per_mol": 7.9}
{"conformer": "5", "shape": "C1-S2-C3-C4 83°; C6-C7-N8-C9 70°", "energy_above_the_lowest_kj_per_mol": 8.2}

**CS[C@@H]1[C@@H](C)C[C@H]1N(C)C**

{"conformer": "1", "shape": "C1-S2-C3-C4 62°; C6-C7-N8-C9 -65°", "energy_above_the_lowest_kj_per_mol": 0.0}
{"conformer": "2", "shape": "C1-S2-C3-C4 -72°; C6-C7-N8-C9 172°", "energy_above_the_lowest_kj_per_mol": 0.9}
{"conformer": "3", "shape": "C1-S2-C3-C4 -178°; C6-C7-N8-C9 49°", "energy_above_the_lowest_kj_per_mol": 6.0}
{"conformer": "4", "shape": "C1-S2-C3-C4 62°; C6-C7-N8-C9 -75°", "energy_above_the_lowest_kj_per_mol": 9.4}
{"conformer": "5", "shape": "C1-S2-C3-C4 -78°; C6-C7-N8-C9 50°", "energy_above_the_lowest_kj_per_mol": 11.2}